Bonds broken and formed, calculated (isolated molecules, 298.15 K, bond dissociation enthalpies in kJ/mol, ±2 kJ/mol):

CSc1nccc([N+](=O)[O-])n1 + S (hydrogen sulfide) → CSc1ncc(S)c([N+](=O)[O-])n1 + [H][H] (hydrogen): ΔH 62 kJ/mol
  broken: C-H in CSc1nccc([N+](=O)[O-])n1 492, S-H in S (hydrogen sulfide) 380
  formed: C-S in CSc1ncc(S)c([N+](=O)[O-])n1 375, H-H in [H][H] (hydrogen) 435

Cc1nccc(-c2ccccc2)n1 + CCl (chloromethane) → CCc1nccc(-c2ccccc2)n1 + Cl (hydrogen chloride): ΔH -31 kJ/mol
  broken: C-H in Cc1nccc(-c2ccccc2)n1 387, C-Cl in CCl (chloromethane) 350
  formed: C-C in CCc1nccc(-c2ccccc2)n1 337, H-Cl in Cl (hydrogen chloride) 431

Cc1nccc(C#N)n1 + S (hydrogen sulfide) → N#Cc1ccnc(S)n1 + C (methane): ΔH 10 kJ/mol
  broken: C-C in Cc1nccc(C#N)n1 436, S-H in S (hydrogen sulfide) 380
  formed: C-S in N#Cc1ccnc(S)n1 368, C-H in C (methane) 438